Deprotonation enthalpies, calculated (isolated molecules, 298.15 K, ±2 kJ/mol)

CC(=O)c1ncccc1C#N

ion formed	atom	deprotonation enthalpy (kJ/mol)
[CH2-]C(=O)c1ncccc1C#N	C	1477.4

CC(C)(C)c1nccnc1S

ion formed	atom	deprotonation enthalpy (kJ/mol)
CC(C)(C)c1nccnc1[S-]	S	1396.2